## Heats of reaction, computed (isolated molecules, 298.15 K, ±3 kJ/mol)

reaction: type | ΔH (kJ/mol)
COC(=O)CC(C)S(C)(=O)=O + chlorine (ClCl) ⇌ COC(=O)C(Cl)C(C)S(C)(=O)=O + hydrogen chloride (Cl): chlorination of a saturated carbon | -102.0